**Computed bonds broken and formed (isolated molecules, 298.15 K, bond dissociation enthalpies in kJ/mol, from a machine-learned potential, ±3 kJ/mol)**

CSc1cccc(CCOC(C)=O)c1 + bromine, BrBr → hydrogen bromide, Br + CSc1cccc(C(Br)COC(C)=O)c1: ΔH -50.9 kJ/mol
  broken: H-C in CSc1cccc(CCOC(C)=O)c1 381.4, Br-Br in bromine, BrBr 192.5
  formed: H-Br in hydrogen bromide, Br 364.7, C-Br in CSc1cccc(C(Br)COC(C)=O)c1 260.1